# Bond dissociation enthalpies of Clc1cc(Cc2ccccc2)on1, computed (gas phase, 298.15 K, ±0.6 kcal/mol)

bond: radicals formed, bond dissociation enthalpy (kcal/mol)
C-Cl: [Cl] + [c]1cc(Cc2ccccc2)on1, 98.0
C-C: Clc1c[c]on1 + [CH2]c1ccccc1, 100.3
C-C: [CH2]c1cc(Cl)no1 + [c]1ccccc1, 91.1
C-H: Clc1[c]c(Cc2ccccc2)on1 + [H], 123.0
C-H: Clc1cc([CH]c2ccccc2)on1 + [H], 82.2
C-H: Clc1cc(Cc2[c]cccc2)on1 + [H], 113.0
C-H: Clc1cc(Cc2c[c]ccc2)on1 + [H], 112.9
C-H: Clc1cc(Cc2cc[c]cc2)on1 + [H], 113.1